Electron affinities of radicals, calculated (isolated molecules, 298.15 K, ±0.5 kcal/mol)

radical: anion, electron affinity (kcal/mol)
C=C(C=CC[NH])CC: C=C(C=CC[NH-])CC, 24.6
C=C(C=CCC[O])OC: C=C(C=CCC[O-])OC, 45.8
C=C(C=CC[O])c1ccccc1: C=C(C=CC[O-])c1ccccc1, 49.5
C=C(C=CCC[O])C1CO1: C=C(C=CCC[O-])C1CO1, 50.6
C=C(C=CCC[O])c1ccc(C(F)(F)F)cc1: C=C(C=CCC[O-])c1ccc(C(F)(F)F)cc1, 54.4
C=C(C=CCc1ccccc1)C([NH])=O: C=C(C=CCc1ccccc1)C([NH-])=O, 71.3
C=C(C=CCF)C([NH])=O: C=C(C=CCF)C([NH-])=O, 71.3